Reaction enthalpies from bond strengths, calculated (gas phase, 298.15 K, bond dissociation enthalpies in kcal/mol, ±0.5 kcal/mol):

N=C(C[SiH3])OCO + C → CCO + N=C(O)C[SiH3]; broken C-O in N=C(C[SiH3])OCO 84.5, C-H in C 104.7; formed C-C in CCO 87.0, O-H in N=C(O)C[SiH3] 99.9; ΔH 189.2 - 186.9 = 2.3 kcal/mol